# Conformers, computed (isolated molecules, atoms numbered as in the SMILES, hydrogens last, ±0.1 kcal/mol)

## C#C[C@H]1CC[C@@H]1[S@](C)=O

conformer	shape	relative energy (kcal/mol)
1	C5-C6-S7-C8 67°	0.00
2	C5-C6-S7-C8 -177°	1.21
3	C5-C6-S7-C8 73°	1.71
4	C5-C6-S7-C8 180°	2.75
5	C5-C6-S7-C8 -50°	4.32

## C#C[C@H]1CC[C@@H]1[Si](C)(C)C

conformer	shape	relative energy (kcal/mol)
1	C5-C6-Si7-C8 -174°	0.00
2	C5-C6-Si7-C8 70°	0.83

## C#C[C@H]1CC[C@@H]1c1ccc(C(F)(F)F)cc1

conformer	shape	relative energy (kcal/mol)
1	C5-C6-C7-C8 36°; C9-C10-C11-F12 -30°	0.00
2	C5-C6-C7-C8 159°; C9-C10-C11-F12 90°	2.44

## C#C[C@H]1CC[C@H]1c1ccc(F)cc1

conformer	shape	relative energy (kcal/mol)
1	C5-C6-C7-C8 -24°	0.00
2	C5-C6-C7-C8 21°	0.40

## C#C[C@H]1CC[C@@H]1c1ccc(F)cc1

conformer	shape	relative energy (kcal/mol)
1	C5-C6-C7-C8 -144°	0.00
2	C5-C6-C7-C8 -48°	0.14
3	C5-C6-C7-C8 -24°	2.37

## C#C[C@H]1CC[C@H]1c1ccc([N+](=O)[O-])cc1

conformer	shape	relative energy (kcal/mol)
1	C5-C6-C7-C8 -24°; C9-C10-N11-O12 0°	0.00
2	C5-C6-C7-C8 -164°; C9-C10-N11-O12 0°	0.45